# Bond dissociation enthalpies, calculated (gas phase, 298.15 K, ±1.9 kJ/mol)

## CN(C)CC(O)CS

bond: radicals formed; bond dissociation enthalpy (kJ/mol)
- C-S: [CH2]C(O)CN(C)C + sulfanyl radical, [SH]; 319.5
- C-N: methyl radical, [CH3] + C[N]CC(O)CS; 329.5
- C-C: [CH2]N(C)C + O[CH]CS; 330.9
- C-C: CN(C)C[CH]O + [CH2]S; 334.9
- C-N: C[N]C + [CH2]C(O)CS; 341.3
- S-H: CN(C)CC(O)C[S] + hydrogen atom, [H]; 365.6
- C-H: CN(C)C[C](O)CS + hydrogen atom, [H]; 384.9
- C-H: CN(C)[CH]C(O)CS + hydrogen atom, [H]; 391.8
- C-H: CN(C)CC(O)[CH]S + hydrogen atom, [H]; 392.0
- C-H: [CH2]N(C)CC(O)CS + hydrogen atom, [H]; 392.3
- C-O: CN(C)C[CH]CS + hydroxyl radical, [OH]; 404.0
- O-H: CN(C)CC([O])CS + hydrogen atom, [H]; 442.2

## FC(F)C1CCCCN1

- C-C: F[CH]F + [CH]1CCCCN1; 370.1
- C-H: FC(F)[C]1CCCCN1 + hydrogen atom, [H]; 376.6
- C-H: FC(F)C1CCC[CH]N1 + hydrogen atom, [H]; 386.4
- N-H: FC(F)C1CCCC[N]1 + hydrogen atom, [H]; 398.7
- C-H: FC(F)C1C[CH]CCN1 + hydrogen atom, [H]; 411.1
- C-H: FC(F)C1[CH]CCCN1 + hydrogen atom, [H]; 416.5
- C-H: FC(F)C1CC[CH]CN1 + hydrogen atom, [H]; 416.5
- C-H: F[C](F)C1CCCCN1 + hydrogen atom, [H]; 430.5
- C-F: fluorine atom, [F] + F[CH]C1CCCCN1; 508.2

## propanal, CCC=O

- C-C: methyl radical, [CH3] + [CH2]C=O; 349.2
- C-C: ethyl radical, [CH2]C + formyl radical, [CH]=O; 349.9
- C-H: CC[C]=O + hydrogen atom, [H]; 373.7
- C-H: C[CH]C=O + hydrogen atom, [H]; 377.3
- C-H: [CH2]CC=O + hydrogen atom, [H]; 425.4

## Fc1ccnc(Br)c1

- C-Br: Fc1c[c]ncc1 + bromine atom, [Br]; 323.1
- C-H: Fc1c[c]nc(Br)c1 + hydrogen atom, [H]; 455.0
- C-H: Fc1[c]cnc(Br)c1 + hydrogen atom, [H]; 488.0
- C-H: Fc1[c]c(Br)ncc1 + hydrogen atom, [H]; 488.5
- C-F: fluorine atom, [F] + Brc1c[c]ccn1; 526.6